Computed electron affinities of radicals (isolated molecules, 298.15 K, from a machine-learned potential, ±0.019 eV)

| radical | anion | electron affinity (eV) |
| --- | --- | --- |
| [NH]c1csc(S)n1 | [NH-]c1csc(S)n1 | 1.645 |
| Nc1csc([S])n1 | Nc1csc([S-])n1 | 2.516 |